Calculated bond lengths and angles (gas phase, atoms numbered as in the SMILES, hydrogens last)

CN(C)c1nccc(C2CC2)n1:

bond	length (Å)
C1-N2	1.448
N2-C3	1.448
N2-C4	1.363
C4:N5	1.344
N5:C6	1.331
C6:C7	1.382
C7:C8	1.397
C8-C9	1.477
C9-C10	1.510
C10-C11	1.493
C8:N12	1.331
N12:C4	1.347
C11-C9	1.510
C1-H13	1.095
C1-H14	1.088
C1-H15	1.083
C3-H16	1.088
C3-H17	1.095
C3-H18	1.083
C6-H19	1.083
C7-H20	1.079
C9-H21	1.079
C10-H22	1.079
C10-H23	1.080
C11-H24	1.079
C11-H25	1.080

angle	value (degrees)
C1-N2-C3	116.3
C1-N2-C4	119.4
C3-N2-C4	119.6
N2-C4-N5	117.2
N2-C4-N12	116.9
N5-C4-N12	125.9
C4-N5-C6	115.4
N5-C6-C7	123.7
C6-C7-C8	116.4
C7-C8-C9	122.7
C7-C8-N12	121.5
C9-C8-N12	115.8
C8-C9-C10	120.0
C8-C9-C11	119.9

CN(C)c1nccc(CO)n1:

bond	length (Å)
C1-N2	1.449
N2-C3	1.449
N2-C4	1.357
C4:N5	1.343
N5:C6	1.331
C6:C7	1.384
C7:C8	1.391
C8-C9	1.508
C9-O10	1.402
C8:N11	1.326
N11:C4	1.350
C1-H12	1.087
C1-H13	1.094
C1-H14	1.084
C3-H15	1.087
C3-H16	1.085
C3-H17	1.093
C6-H18	1.083
C7-H19	1.079
C9-H20	1.093
C9-H21	1.094
O10-H22	0.968

angle	value (degrees)
C1-N2-C3	117.8
C1-N2-C4	119.4
C3-N2-C4	119.3
N2-C4-N5	117.7
N2-C4-N11	116.9
N5-C4-N11	125.4
C4-N5-C6	115.8
N5-C6-C7	123.6
C6-C7-C8	115.9
C7-C8-C9	122.1
C7-C8-N11	122.2
C9-C8-N11	115.7
C8-C9-O10	112.3
C8-N11-C4	117.1